**Computed bond dissociation enthalpies (isolated molecules, 298.15 K, ±0.02 eV)**

**Nc1ccc(C=C=CCF)cc1**

| bond | radicals formed | bond dissociation enthalpy (eV) |
| --- | --- | --- |
| C-C | [CH]=C=Cc1ccc(N)cc1 + [CH2]F | 3.190 |
| C-H | Nc1ccc(C=C=[C]CF)cc1 + hydrogen atom, [H] | 3.613 |
| C-H | Nc1ccc([C]=C=CCF)cc1 + hydrogen atom, [H] | 3.697 |
| C-H | Nc1ccc(C=C=C[CH]F)cc1 + hydrogen atom, [H] | 3.803 |
| N-H | [NH]c1ccc(C=C=CCF)cc1 + hydrogen atom, [H] | 3.866 |
| C-C | Nc1cc[c]cc1 + [CH]=C=CCF | 4.207 |
| C-F | [CH2]C=C=Cc1ccc(N)cc1 + fluorine atom, [F] | 4.298 |
| C-N | amino radical, [NH2] + FCC=C=Cc1cc[c]cc1 | 4.529 |
| C-H | Nc1c[c]c(C=C=CCF)cc1 + hydrogen atom, [H] | 4.886 |
| C-H | Nc1[c]cc(C=C=CCF)cc1 + hydrogen atom, [H] | 4.906 |

**O=C(O)CC=C=CF**

| bond | radicals formed | bond dissociation enthalpy (eV) |
| --- | --- | --- |
| C-C | [CH2]C(=O)O + [CH]=C=CF | 3.221 |
| C-C | O=[C]O + [CH2]C=C=CF | 3.395 |
| C-H | O=C(O)[CH]C=C=CF + hydrogen atom, [H] | 3.600 |
| C-H | O=C(O)C[C]=C=CF + hydrogen atom, [H] | 3.857 |
| C-F | [CH]=C=CCC(=O)O + fluorine atom, [F] | 4.218 |
| C-H | O=C(O)CC=C=[C]F + hydrogen atom, [H] | 4.473 |
| C-O | O=[C]CC=C=CF + hydroxyl radical, [OH] | 4.739 |
| O-H | [O]C(=O)CC=C=CF + hydrogen atom, [H] | 4.790 |